Computed positions (Å), relaxed molecules. Atoms in the order of the SMILES, hydrogens last

## C=CN(C)C(=O)O

14
C=CN(C)C(=O)O
C 1.047 0.951 1.585
C 0.730 0.816 0.295
N -0.155 -0.142 -0.203
C -0.782 -1.069 0.717
C -0.453 -0.252 -1.531
O -1.206 -1.068 -2.010
O 0.195 0.667 -2.282
H 1.742 1.722 1.871
H 0.639 0.324 2.362
H 1.153 1.462 -0.456
H -1.379 -0.522 1.448
H -0.020 -1.642 1.243
H -1.417 -1.735 0.149
H -0.092 0.489 -3.185

## CC#C[C@H]1C[C@H]1/C=C\C#N

C7=C8 Z: C6 and C9 on the same side

19
CC#C[C@H]1C[C@H]1/C=C\C#N
C 3.488 1.114 -0.210
C 2.295 0.300 -0.425
C 1.309 -0.369 -0.619
C 0.129 -1.163 -0.841
C -0.443 -1.978 0.281
C -1.192 -0.757 -0.192
C -1.229 0.429 0.663
C -2.292 1.233 0.811
C -3.522 0.997 0.122
N -4.517 0.802 -0.440
H 3.237 2.036 0.311
H 3.944 1.377 -1.163
H 4.224 0.576 0.383
H 0.032 -1.575 -1.835
H 0.058 -1.909 1.234
H -0.866 -2.941 0.043
H -2.075 -0.935 -0.790
H -0.325 0.669 1.207
H -2.256 2.096 1.458

## C=CC(CC#CC)(OC)OC

25
C=CC(CC#CC)(OC)OC
C -2.276 0.176 -0.831
C -1.648 0.531 0.284
C -0.167 0.773 0.402
C 0.480 -0.283 1.312
C 0.481 -1.619 0.725
C 0.484 -2.715 0.224
C 0.477 -4.040 -0.388
O 0.091 1.986 1.083
C -0.422 3.138 0.433
O 0.364 0.788 -0.891
C 1.776 0.890 -0.958
H -1.733 0.053 -1.757
H -3.342 -0.001 -0.832
H -2.189 0.648 1.217
H 1.497 0.040 1.535
H -0.064 -0.280 2.255
H -0.389 -4.156 -1.038
H 0.435 -4.817 0.373
H 1.374 -4.197 -0.985
H -1.509 3.095 0.345
H 0.007 3.251 -0.563
H -0.140 3.984 1.051
H 2.015 1.109 -1.995
H 2.146 1.697 -0.324
H 2.253 -0.050 -0.674

## F[C@H]1C[C@H]1/C=C/c1ccc(Cl)cc1

C5=C6 E: C4 and C7 on opposite sides

23
F[C@H]1C[C@H]1/C=C/c1ccc(Cl)cc1
F -0.504 -1.671 -3.463
C 0.840 -1.427 -3.411
C 1.277 -0.022 -3.570
C 1.361 -0.704 -2.206
C 0.426 -0.296 -1.149
C 0.770 -0.206 0.141
C -0.107 0.192 1.246
C 0.448 0.395 2.512
C -0.332 0.777 3.597
C -1.694 0.958 3.415
Cl -2.683 1.427 4.755
C -2.278 0.759 2.170
C -1.487 0.376 1.098
H 1.408 -2.240 -3.838
H 2.190 0.186 -4.106
H 0.488 0.708 -3.680
H 2.347 -0.997 -1.872
H -0.583 -0.063 -1.468
H 1.793 -0.436 0.421
H 1.512 0.253 2.651
H 0.108 0.928 4.571
H -3.343 0.897 2.048
H -1.957 0.208 0.140

## C=C(CO/C=C\F)OC(F)(F)F

C5=C6 Z: O4 and F7 on the same side

18
C=C(CO/C=C\F)OC(F)(F)F
C 1.259 0.519 0.036
C 0.018 0.627 0.486
C -1.230 0.334 -0.295
O -0.957 -0.179 -1.577
C -0.642 -1.501 -1.596
C -0.205 -2.109 -2.692
F -0.020 -1.446 -3.841
O -0.385 1.032 1.754
C 0.531 1.423 2.665
F -0.126 1.777 3.753
F 1.379 0.447 2.985
F 1.252 2.462 2.252
H 2.127 0.741 0.633
H 1.394 0.201 -0.985
H -1.792 1.256 -0.439
H -1.857 -0.355 0.279
H -0.771 -2.070 -0.685
H 0.023 -3.160 -2.736

## NCc1ccc(C2CC2)s1

21
NCc1ccc(C2CC2)s1
N 1.309 1.075 -3.448
C 2.057 0.315 -2.446
C 1.372 0.126 -1.125
C 1.630 0.758 0.058
C 0.744 0.375 1.106
C -0.187 -0.543 0.712
C -1.260 -1.179 1.505
C -2.676 -0.671 1.391
C -1.883 -0.418 2.641
S 0.027 -0.941 -0.955
H 0.448 0.592 -3.673
H 1.034 1.967 -3.055
H 2.304 -0.653 -2.883
H 2.999 0.829 -2.262
H 2.434 1.471 0.175
H 0.798 0.755 2.114
H -1.159 -2.246 1.649
H -3.474 -1.396 1.430
H -2.840 0.165 0.728
H -1.536 0.589 2.810
H -2.142 -0.970 3.531

## FC(F)(F)C#CCCl

10
FC(F)(F)C#CCCl
F -0.268 2.799 0.149
C 0.725 1.913 0.219
F 1.588 2.197 -0.756
F 1.352 2.098 1.381
C 0.224 0.543 0.102
C -0.184 -0.583 0.007
C -0.677 -1.945 -0.098
Cl -1.514 -2.211 -1.651
H 0.143 -2.655 -0.046
H -1.389 -2.156 0.693

## C=C(C)NC(=S)Nc1cccs1

22
C=C(C)NC(=S)Nc1cccs1
C -2.308 -0.664 0.393
C -1.824 -1.433 -0.592
C -2.335 -2.816 -0.861
N -0.829 -1.048 -1.501
C 0.202 -0.146 -1.384
S 1.060 0.305 -2.727
N 0.455 0.270 -0.128
C 1.412 1.175 0.329
C 1.529 1.506 1.655
C 2.565 2.447 1.885
C 3.199 2.805 0.732
S 2.563 2.005 -0.650
H -3.061 -1.069 1.049
H -2.018 0.366 0.533
H -2.706 -2.885 -1.885
H -1.538 -3.550 -0.746
H -3.150 -3.061 -0.187
H -0.859 -1.466 -2.415
H -0.090 -0.161 0.604
H 0.898 1.087 2.426
H 2.820 2.837 2.858
H 4.015 3.496 0.609